Calculated conformers of FC(F)[C@@H]1N[C@H]1C(F)(F)F (isolated molecules, atoms numbered as in the SMILES, hydrogens last, from a machine-learned potential, ±0.4 kJ/mol)

conformer: shape | ΔE (kJ/mol)
1: F1-C2-C4-N5 35°; N5-C6-C7-F8 41° | 0.00
2: F1-C2-C4-N5 40°; N5-C6-C7-F8 -84° | 5.02
3: F1-C2-C4-N5 -80°; N5-C6-C7-F8 41° | 6.36